Conformers, calculated (isolated molecules, atoms numbered as in the SMILES, hydrogens last, ±0.1 kcal/mol)

CC(=O)NCC(=O)NCC(C)C:

conformer: shape | energy above the lowest (kcal/mol)
1: C1-C2-N4-C5 -179°; C2-N4-C5-C6 82°; N4-C5-C6-O7 105°; C5-C6-N8-C9 172°; C6-N8-C9-C10 -81°; hydrogen bond N8-H···O3 2.05 Å | 0.00
2: C1-C2-N4-C5 -180°; C2-N4-C5-C6 83°; N4-C5-C6-O7 104°; C5-C6-N8-C9 172°; C6-N8-C9-C10 -101°; hydrogen bond N8-H···O3 2.05 Å | 0.29
3: C1-C2-N4-C5 179°; C2-N4-C5-C6 83°; N4-C5-C6-O7 116°; C5-C6-N8-C9 179°; C6-N8-C9-C10 86°; hydrogen bond N8-H···O3 2.01 Å | 0.50
4: C1-C2-N4-C5 180°; C2-N4-C5-C6 82°; N4-C5-C6-O7 116°; C5-C6-N8-C9 178°; C6-N8-C9-C10 104°; hydrogen bond N8-H···O3 1.99 Å | 0.80
5: C1-C2-N4-C5 178°; C2-N4-C5-C6 -178°; N4-C5-C6-O7 1°; C5-C6-N8-C9 180°; C6-N8-C9-C10 -81° | 1.45

O=C(O)/C(C[N+](=O)[O-])=N/O:

1: O1-C2-O3-H11 -180°; O1-C2-C4-C5 3°; C2-C4-C5-N6 108°; C4-C5-N6-O7 -23°; C4-N9-O10-H14 179°; hydrogen bond O3-H···N9 2.08 Å | 0.00
2: O1-C2-O3-H11 2°; O1-C2-C4-C5 179°; C2-C4-C5-N6 88°; C4-C5-N6-O7 174°; C4-N9-O10-H14 180° | 2.72
3: O1-C2-O3-H11 2°; O1-C2-C4-C5 179°; C2-C4-C5-N6 95°; C4-C5-N6-O7 166°; C4-N9-O10-H14 180° | 2.73

14
O=C(O)/C(C[N+](=O)[O-])=N/O conformer 1, 0.00 kcal/mol
O 2.53 -0.48 0.22
C 1.58 -0.92 -0.35
O 1.67 -1.84 -1.32
C 0.19 -0.47 -0.01
C 0.00 0.60 1.01
N -0.42 1.89 0.36
O -0.16 2.04 -0.82
O -0.98 2.70 1.08
N -0.76 -1.05 -0.64
O -1.99 -0.55 -0.28
H 0.77 -2.04 -1.63
H 0.95 0.81 1.50
H -0.77 0.36 1.73
H -2.61 -1.05 -0.83

14
O=C(O)/C(C[N+](=O)[O-])=N/O conformer 2, 2.72 kcal/mol
O -1.23 -0.29 2.50
C -0.43 -0.48 1.63
O 0.40 -1.54 1.59
C -0.19 0.41 0.45
C 0.86 0.08 -0.56
N 0.30 -0.80 -1.65
O 1.06 -1.03 -2.58
O -0.83 -1.23 -1.53
N -0.95 1.43 0.39
O -0.71 2.18 -0.74
H 0.18 -2.09 2.36
H 1.68 -0.48 -0.13
H 1.23 0.96 -1.06
H -1.35 2.90 -0.66

14
O=C(O)/C(C[N+](=O)[O-])=N/O conformer 3, 2.73 kcal/mol
O 2.55 0.39 -1.13
C 1.65 0.56 -0.37
O 1.55 1.64 0.45
C 0.49 -0.36 -0.16
C -0.58 -0.06 0.84
N -1.75 0.63 0.20
O -2.77 0.68 0.86
O -1.59 1.12 -0.91
N 0.49 -1.40 -0.91
O -0.63 -2.17 -0.70
H 2.31 2.20 0.25
H -0.23 0.62 1.61
H -0.98 -0.96 1.29
H -0.51 -2.90 -1.31

COc1ccc2cccc(C(F)(F)F)c2c1:

1: C1-O2-C3-C4 180°; C9-C10-C11-F12 0° | 0.00
2: C1-O2-C3-C4 -1°; C9-C10-C11-F12 0° | 2.21

O=S(=O)(Nc1ccc2ccccc2c1)c1cccnn1:

1: O1-S2-N4-C5 173°; S2-N4-C5-C6 70°; O1-S2-C15-C16 113° | 0.00
2: O1-S2-N4-C5 172°; S2-N4-C5-C6 69°; O1-S2-C15-C16 114° | 0.02
3: O1-S2-N4-C5 -171°; S2-N4-C5-C6 115°; O1-S2-C15-C16 -114° | 0.17
4: O1-S2-N4-C5 172°; S2-N4-C5-C6 -114°; O1-S2-C15-C16 112° | 0.17

O=[N+]([O-])c1ccc(C2=C[C@@H](c3cccs3)C2)cc1:

1: O1-N2-C4-C5 0°; C6-C7-C8-C9 -179°; C9-C10-C11-C12 -146° | 0.00
2: O1-N2-C4-C5 -179°; C6-C7-C8-C9 178°; C9-C10-C11-C12 17° | 0.36
3: O1-N2-C4-C5 -1°; C6-C7-C8-C9 -179°; C9-C10-C11-C12 13° | 0.37
4: O1-N2-C4-C5 179°; C6-C7-C8-C9 1°; C9-C10-C11-C12 155° | 1.54

NCc1ccc2c(c1)[C@@H](Br)CC2:

1: H13-N1-C2-C3 58°; N1-C2-C3-C4 89° | 0.00
2: H13-N1-C2-C3 -65°; N1-C2-C3-C4 -45° | 0.06
3: H13-N1-C2-C3 58°; N1-C2-C3-C4 91° | 0.91
4: H13-N1-C2-C3 177°; N1-C2-C3-C4 -44° | 0.94